Computed conformers of O=[N+]([O-])[C@H](O)Cc1ccc([C@H](O)CCC2CCCC2)cc1 (gas phase, atoms numbered as in the SMILES, hydrogens last, ±0.004 eV):

| conformer | shape | energy above the lowest (eV) |
| --- | --- | --- |
| 1 | O1-N2-C4-O5 20°; N2-C4-O5-H23 -56°; N2-C4-C6-C7 66°; C4-C6-C7-C8 -86°; C9-C10-C11-O12 -162° | 0.000 |
| 2 | O1-N2-C4-O5 21°; N2-C4-O5-H23 -62°; N2-C4-C6-C7 64°; C4-C6-C7-C8 -91°; C9-C10-C11-O12 -160° | 0.036 |
| 3 | O1-N2-C4-O5 21°; N2-C4-O5-H23 -61°; N2-C4-C6-C7 66°; C4-C6-C7-C8 87°; C9-C10-C11-O12 -142° | 0.054 |
| 4 | O1-N2-C4-O5 21°; N2-C4-O5-H23 -58°; N2-C4-C6-C7 64°; C4-C6-C7-C8 -93°; C9-C10-C11-O12 18° | 0.086 |
| 5 | O1-N2-C4-O5 30°; N2-C4-O5-H23 -43°; N2-C4-C6-C7 -172°; C4-C6-C7-C8 -88°; C9-C10-C11-O12 -159° | 0.095 |